# Bond lengths and angles, computed (gas phase, atoms numbered as in the SMILES, hydrogens last)

## O=C(Nc1ccccn1)C1CCCCC1

| bond | length (Å) |
| --- | --- |
| O1=C2 | 1.217 |
| C2-N3 | 1.370 |
| N3-C4 | 1.398 |
| C4:C5 | 1.397 |
| C5:C6 | 1.386 |
| C6:C7 | 1.390 |
| C7:C8 | 1.387 |
| C8:N9 | 1.334 |
| C2-C10 | 1.515 |
| C10-C11 | 1.530 |
| C11-C12 | 1.524 |
| C12-C13 | 1.525 |
| C13-C14 | 1.525 |
| C14-C15 | 1.525 |
| N9:C4 | 1.334 |
| C15-C10 | 1.532 |

| angle | value (degrees) |
| --- | --- |
| O1-C2-N3 | 123.6 |
| O1-C2-C10 | 121.9 |
| N3-C2-C10 | 114.5 |
| C2-N3-C4 | 129.0 |
| N3-C4-C5 | 123.7 |
| N3-C4-N9 | 112.5 |
| C5-C4-N9 | 123.8 |
| C4-C5-C6 | 117.3 |
| C5-C6-C7 | 119.9 |
| C6-C7-C8 | 117.9 |
| C7-C8-N9 | 123.5 |
| C8-N9-C4 | 117.7 |
| C2-C10-C11 | 109.8 |
| C2-C10-C15 | 109.4 |

## C#CC[C@@H]1N[C@@H](O)[C@@H](S(C)(=O)=O)[C@@]1(N)F

| bond | length (Å) |
| --- | --- |
| C1#C2 | 1.206 |
| C2-C3 | 1.462 |
| C3-C4 | 1.529 |
| C4-N5 | 1.469 |
| N5-C6 | 1.442 |
| C6-O7 | 1.415 |
| C6-C8 | 1.530 |
| C8-S9 | 1.786 |
| S9-C10 | 1.760 |
| S9=O11 | 1.439 |
| S9=O12 | 1.432 |
| C8-C13 | 1.526 |
| C13-N14 | 1.388 |
| C13-F15 | 1.454 |
| C13-C4 | 1.547 |

| angle | value (degrees) |
| --- | --- |
| C1-C2-C3 | 177.8 |
| C2-C3-C4 | 112.5 |
| C3-C4-N5 | 109.6 |
| C3-C4-C13 | 114.7 |
| N5-C4-C13 | 103.8 |
| C4-N5-C6 | 110.8 |
| N5-C6-O7 | 114.9 |
| N5-C6-C8 | 99.6 |
| O7-C6-C8 | 114.3 |
| C6-C8-S9 | 118.9 |
| C6-C8-C13 | 103.2 |
| S9-C8-C13 | 118.2 |
| C8-S9-C10 | 109.7 |
| C8-S9-O11 | 105.7 |

## C#CC[C@@H]1N[C@H](O)[C@@H](S(C)(=O)=O)[C@]1(N)F

| bond | length (Å) |
| --- | --- |
| C1#C2 | 1.205 |
| C2-C3 | 1.462 |
| C3-C4 | 1.521 |
| C4-N5 | 1.459 |
| N5-C6 | 1.450 |
| C6-O7 | 1.391 |
| C6-C8 | 1.550 |
| C8-S9 | 1.772 |
| S9-C10 | 1.764 |
| S9=O11 | 1.434 |
| S9=O12 | 1.440 |
| C8-C13 | 1.537 |
| C13-N14 | 1.406 |
| C13-F15 | 1.418 |
| C13-C4 | 1.546 |

| angle | value (degrees) |
| --- | --- |
| C1-C2-C3 | 179.2 |
| C2-C3-C4 | 112.9 |
| C3-C4-N5 | 111.0 |
| C3-C4-C13 | 115.3 |
| N5-C4-C13 | 105.9 |
| C4-N5-C6 | 104.0 |
| N5-C6-O7 | 109.6 |
| N5-C6-C8 | 105.3 |
| O7-C6-C8 | 113.0 |
| C6-C8-S9 | 112.6 |
| C6-C8-C13 | 105.4 |
| S9-C8-C13 | 120.1 |
| C8-S9-C10 | 107.5 |
| C8-S9-O11 | 108.7 |

## NC(=O)c1ncns1

| bond | length (Å) |
| --- | --- |
| N1-C2 | 1.347 |
| C2=O3 | 1.216 |
| C2-C4 | 1.492 |
| C4:N5 | 1.311 |
| N5:C6 | 1.362 |
| C6:N7 | 1.315 |
| N7:S8 | 1.644 |
| S8:C4 | 1.701 |

| angle | value (degrees) |
| --- | --- |
| N1-C2-O3 | 125.8 |
| N1-C2-C4 | 113.6 |
| O3-C2-C4 | 120.6 |
| C2-C4-N5 | 125.2 |
| C2-C4-S8 | 122.2 |
| N5-C4-S8 | 112.6 |
| C4-N5-C6 | 107.8 |
| N5-C6-N7 | 119.5 |
| C6-N7-S8 | 107.8 |
| N7-S8-C4 | 92.3 |

## C=C[C@@H](CF)C[C@H](N)C=C

| bond | length (Å) |
| --- | --- |
| C1=C2 | 1.332 |
| C2-C3 | 1.500 |
| C3-C4 | 1.518 |
| C4-F5 | 1.388 |
| C3-C6 | 1.528 |
| C6-C7 | 1.526 |
| C7-N8 | 1.466 |
| C7-C9 | 1.498 |
| C9=C10 | 1.332 |

| angle | value (degrees) |
| --- | --- |
| C1-C2-C3 | 124.6 |
| C2-C3-C4 | 108.5 |
| C2-C3-C6 | 111.8 |
| C4-C3-C6 | 110.5 |
| C3-C4-F5 | 110.4 |
| C3-C6-C7 | 113.7 |
| C6-C7-N8 | 107.9 |
| C6-C7-C9 | 111.2 |
| N8-C7-C9 | 108.1 |
| C7-C9-C10 | 124.1 |